# Calculated isomers (isolated molecules, 298.15 K, ±0.2 kcal/mol)

## C9H10O2S

{"isomer": "CC(=O)O/C=C\\Cc1cccs1", "delta_h_relative_to_the_lowest_isomer_listed_kcal_per_mol": 0.0}
{"isomer": "CC(=O)O/C=C/Cc1cccs1", "delta_h_relative_to_the_lowest_isomer_listed_kcal_per_mol": 0.1}

## C10H16O3

{"isomer": "CC(=O)C/C=C/C(=O)OCC(C)C", "delta_h_relative_to_the_lowest_isomer_listed_kcal_per_mol": 0.7}
{"isomer": "CC(=O)C/C=C\\C(=O)OCC(C)C", "delta_h_relative_to_the_lowest_isomer_listed_kcal_per_mol": 0.0}